## Calculated reaction energies (gas phase, 298.15 K, ±0.8 kcal/mol)

reaction: type; reaction enthalpy (kcal/mol)
CC(=O)NC(N)C(=O)NCOC(C)=O + water (O) ⇌ acetic acid (CC(=O)O) + CC(=O)OCNC(=O)C(N)N: hydrolysis of the C(=O)-N bond; 6.9
CC(=O)NC(N)C(=O)NCOC(C)=O + chlorine (ClCl) ⇌ CC(=O)NC(N)(Cl)C(=O)NCOC(C)=O + hydrogen chloride (Cl): chlorination of a saturated carbon; -25.8
CC(=O)NC(N)C(=O)NCOC(C)=O + water (O) ⇌ CC(=O)NC(N)C(=O)O + CC(=O)OCN: hydrolysis of the C(=O)-N bond; 7.4
CC(=O)NC(N)C(=O)NCOC(C)=O + water (O) ⇌ CC(=O)NC(N)C(=O)NCO + acetic acid (CC(=O)O): hydrolysis of the C(=O)-O bond; 2.1
CC(=O)NC(N)C(=O)NCOC(C)=O + methane (C) ⇌ ethane (CC) + CC(=O)NC(N)C(=O)NCOC=O: exchange of groups with methane; 11.4
CC(=O)NC(N)C(=O)NCOC(C)=O + chlorine (ClCl) ⇌ CC(=O)NC(N)C(=O)NCOC(=O)CCl + hydrogen chloride (Cl): chlorination of a saturated carbon; -20.4
CC(=O)NC(N)C(=O)NCOC(C)=O + methane (C) ⇌ ethane (CC) + CC(=O)OCNC(=O)C(N)NC=O: exchange of groups with methane; 9.3
CC(=O)C1CCCC(C(C)(C)C)O1 + chlorine (ClCl) ⇌ CC(=O)C1CCCC(C(C)(C)CCl)O1 + hydrogen chloride (Cl): chlorination of a saturated carbon; -29.5
CC(=O)C1CCCC(C(C)(C)C)O1 + methanol (CO) ⇌ COC(C)(O)C1CCCC(C(C)(C)C)O1: addition of methanol to the carbonyl group; -9.6
CC(=O)C1CCCC(C(C)(C)C)O1 + hydroxylamine (NO) ⇌ CC(=NO)C1CCCC(C(C)(C)C)O1 + water (O): oxime formation; -10.8
CC(=O)C1CCCC(C(C)(C)C)O1 + methylamine (CN) ⇌ CN=C(C)C1CCCC(C(C)(C)C)O1 + water (O): imine formation with methylamine; -0.4
CC(=O)C1CCCC(C(C)(C)C)O1 + hydrogen cyanide (C#N) ⇌ CC(C)(C)C1CCCC(C(C)(O)C#N)O1: addition of hydrogen cyanide to the carbonyl group; -13.9
CC(=O)C1CCCC(C(C)(C)C)O1 + hydrogen ([H][H]) ⇌ CC(O)C1CCCC(C(C)(C)C)O1: hydrogenation of the C=O bond; -16.2
CC(=O)C1CCCC(C(C)(C)C)O1 + methane (C) ⇌ ethane (CC) + CC(C)(C)C1CCCC(C=O)O1: exchange of groups with methane; 10.6
CC(=O)C1CCCC(C(C)(C)C)O1 + chlorine (ClCl) ⇌ CC(C)(C)C1CCCC(C(=O)CCl)O1 + hydrogen chloride (Cl): chlorination of a saturated carbon; -24.5